## Bond strengths of C#CCSCS, computed (isolated molecules, 298.15 K, ±1.8 kJ/mol)

bond: radicals formed; bond dissociation enthalpy (kJ/mol)
C-S: C#C[CH2] + [S]CS; 262
C-S: C#CCS[CH2] + [SH]; 287
C-S: C#CC[S] + [CH2]S; 291
C-H: C#C[CH]SCS + [H]; 353
S-H: C#CCSC[S] + [H]; 365
C-H: C#CCS[CH]S + [H]; 381
C-C: [C]#C + [CH2]SCS; 493
C-H: [C]#CCSCS + [H]; 558